# Electron affinities of radicals, computed (isolated molecules, 298.15 K, ±3 kJ/mol)

radical	anion	electron affinity (kJ/mol)
COC([O])CN1CC1	COC([O-])CN1CC1	238.9
O=C(O)[CH]COC(=O)Cc1ccncc1	O=C(O)[CH-]COC(=O)Cc1ccncc1	240.7
O=C(O)CCOC(=O)[CH]c1ccncc1	O=C(O)CCOC(=O)[CH-]c1ccncc1	290.6
[O]C(=O)CCOC(=O)Cc1ccncc1	O=C([O-])CCOC(=O)Cc1ccncc1	370.8